## Isomers, computed (isolated molecules, 298.15 K)

### C6H12NOP (±0.19 kcal/mol)

{"isomer": "CP(C)[C@H](C=O)/C=C\\N", "enthalpy_above_the_lowest_of_these_kcal_per_mol": 0.0}
{"isomer": "CP(C)[C@H](C=O)/C=C/N", "enthalpy_above_the_lowest_of_these_kcal_per_mol": 1.4}

### C13H23NO (±0.2 kcal/mol)

{"isomer": "C1CCC(C[C@H]2CO[C@H]3CCCN[C@@H]23)C1", "enthalpy_above_the_lowest_of_these_kcal_per_mol": 0.0}
{"isomer": "C1CCC(C[C@H]2CO[C@@H]3CCCN[C@H]23)C1", "enthalpy_above_the_lowest_of_these_kcal_per_mol": 0.5}
{"isomer": "C1CCC(C[C@H]2CO[C@H]3CCCN[C@H]23)C1", "enthalpy_above_the_lowest_of_these_kcal_per_mol": 2.6}
{"isomer": "C1CCC(C[C@H]2CO[C@@H]3CCCN[C@@H]23)C1", "enthalpy_above_the_lowest_of_these_kcal_per_mol": 3.5}

### C13H15N5O2 (±0.3 kcal/mol)

{"isomer": "CC(C)(C)O/N=C(\\Oc1ccnnc1)c1cnccn1", "enthalpy_above_the_lowest_of_these_kcal_per_mol": 0.0}
{"isomer": "CC(C)(C)O/N=C(/Oc1ccnnc1)c1cnccn1", "enthalpy_above_the_lowest_of_these_kcal_per_mol": 3.6}

### C6H12O4 (±0.5 kcal/mol)

{"isomer": "CC(=O)O[C@H](O)CCCO", "enthalpy_above_the_lowest_of_these_kcal_per_mol": 0.0}
{"isomer": "CCOC(=O)OCCCO", "enthalpy_above_the_lowest_of_these_kcal_per_mol": 6.0}
{"isomer": "CCOCOCC(=O)OC", "enthalpy_above_the_lowest_of_these_kcal_per_mol": 25.5}
{"isomer": "CO[C@](O)(CCO)[C@H]1CO1", "enthalpy_above_the_lowest_of_these_kcal_per_mol": 47.4}
{"isomer": "CC(=O)OCCCCOO", "enthalpy_above_the_lowest_of_these_kcal_per_mol": 62.8}